Bonds broken and formed (calculated, gas phase, 298.15 K, bond dissociation enthalpies in kJ/mol, from a machine-learned potential, ±2 kJ/mol)

FC(F)(F)Oc1ccc[nH]1 + O -> Oc1ccc(OC(F)(F)F)[nH]1 + [H][H]
Broken: C-H in FC(F)(F)Oc1ccc[nH]1 503, O-H in O 496
Formed: C-O in Oc1ccc(OC(F)(F)F)[nH]1 484, H-H in [H][H] 435
ΔH = 999 - 919 = 80 kJ/mol

N#CCOC(=O)C(N)CN + Cl -> NCl + CC(N)C(=O)OCC#N
Broken: N-C in N#CCOC(=O)C(N)CN 368, Cl-H in Cl 431
Formed: N-Cl in NCl 256, C-H in CC(N)C(=O)OCC#N 430
ΔH = 799 - 686 = 113 kJ/mol

C#CC1CC(C2CC2)CCC1=O + [H][H] -> C#CC1CCCCC1=O + C1CC1
Broken: C-C in C#CC1CC(C2CC2)CCC1=O 410, H-H in [H][H] 435
Formed: C-H in C#CC1CCCCC1=O 418, C-H in C1CC1 455
ΔH = 845 - 873 = -28 kJ/mol